**Computed reaction enthalpies from bond strengths (gas phase, 298.15 K, bond dissociation enthalpies in kcal/mol, machine-learned potential, ±0.6 kcal/mol)**

CC(C)c1cccc2cc(N(C)C)[nH]c12 + S (hydrogen sulfide) → CC(C)c1cccc2cc(S)[nH]c12 + CNC (dimethylamine): ΔH 4.8 kcal/mol
  broken: C-N in CC(C)c1cccc2cc(N(C)C)[nH]c12 102.1, S-H in S (hydrogen sulfide) 90.9
  formed: C-S in CC(C)c1cccc2cc(S)[nH]c12 94.4, N-H in CNC (dimethylamine) 93.8